Torsional energies, computed (isolated molecules, the rest relaxed at each angle, atoms numbered as in the SMILES, hydrogens last, from a machine-learned potential, ±0.4 kJ/mol)

CS[C@@H]1O[C@@H]1c1ccc(Cl)cc1

O4-C5-C6-C7 angle (degrees): relative energy (kJ/mol)
0: 0
15: 2
30: 4
45: 6
60: 9
75: 13
90: 17
105: 17
120: 12
135: 7
150: 2
165: 0
180: 0
195: 2
210: 4
225: 6
240: 10
255: 14
270: 17
285: 17
300: 13
315: 8
330: 3
345: 0

O=C(O)CC#[N+][O-]

O1-C2-C4-C5 angle (degrees): relative energy (kJ/mol)
0: 7
15: 8
30: 10
45: 13
60: 14
75: 13
90: 11
105: 9
120: 6
135: 3
150: 1
165: 0
180: 0
195: 0
210: 1
225: 3
240: 6
255: 9
270: 11
285: 13
300: 14
315: 13
330: 10
345: 8